Conformers, calculated (gas phase, atoms numbered as in the SMILES, hydrogens last, machine-learned potential, ±0.004 eV):

CC/C=C\O[Si](C)(C)C:

conformer	shape	energy above the lowest (eV)
1	C1-C2-C3-C4 -117°; C3-C4-O5-Si6 179°; C4-O5-Si6-C7 -180°	0.000
2	C1-C2-C3-C4 -113°; C3-C4-O5-Si6 174°; C4-O5-Si6-C7 60°	0.001
3	C1-C2-C3-C4 110°; C3-C4-O5-Si6 -129°; C4-O5-Si6-C7 -175°	0.002
4	C1-C2-C3-C4 -108°; C3-C4-O5-Si6 153°; C4-O5-Si6-C7 58°	0.004

O=C(CO)NCCO:

conformer	shape	energy above the lowest (eV)
1	O1-C2-C3-O4 177°; C2-C3-O4-H11 177°; O1-C2-N5-C6 -5°; C2-N5-C6-C7 62°; N5-C6-C7-O8 -86°; hydrogen bond O8-H···O1 1.85 Å	0.000
2	O1-C2-C3-O4 6°; C2-C3-O4-H11 -6°; O1-C2-N5-C6 7°; C2-N5-C6-C7 -69°; N5-C6-C7-O8 84°; hydrogen bond O4-H···O1 2.00 Å; hydrogen bond O8-H···O1 1.89 Å	0.013
3	O1-C2-C3-O4 -3°; C2-C3-O4-H11 3°; O1-C2-N5-C6 3°; C2-N5-C6-C7 119°; N5-C6-C7-O8 59°; hydrogen bond O4-H···O1 1.98 Å	0.019
4	O1-C2-C3-O4 0°; C2-C3-O4-H11 -1°; O1-C2-N5-C6 -9°; C2-N5-C6-C7 -90°; N5-C6-C7-O8 -61°; hydrogen bond O4-H···O1 1.98 Å	0.020
5	O1-C2-C3-O4 0°; C2-C3-O4-H11 0°; O1-C2-N5-C6 -2°; C2-N5-C6-C7 150°; N5-C6-C7-O8 55°; hydrogen bond O4-H···O1 1.98 Å	0.042

NCCNC(=O)OCC(=O)O:

conformer	shape	energy above the lowest (eV)
1	H12-N1-C2-C3 157°; N1-C2-C3-N4 51°; C2-C3-N4-C5 67°; C3-N4-C5-O6 17°; N4-C5-O7-C8 164°	0.000
2	H12-N1-C2-C3 79°; N1-C2-C3-N4 59°; C2-C3-N4-C5 100°; C3-N4-C5-O6 16°; N4-C5-O7-C8 175°	0.017
3	H12-N1-C2-C3 168°; N1-C2-C3-N4 -57°; C2-C3-N4-C5 -120°; C3-N4-C5-O6 -9°; N4-C5-O7-C8 -179°	0.059
4	H12-N1-C2-C3 -62°; N1-C2-C3-N4 58°; C2-C3-N4-C5 -91°; C3-N4-C5-O6 -11°; N4-C5-O7-C8 -174°	0.071
5	H12-N1-C2-C3 78°; N1-C2-C3-N4 -57°; C2-C3-N4-C5 -74°; C3-N4-C5-O6 -9°; N4-C5-O7-C8 -176°	0.079